# Effects of one substituent (computed, gas phase, 298.15 K, from a machine-learned potential, ±0.5 kcal/mol)

## Bond dissociation enthalpy

substituent: molecule, product, bond dissociation enthalpy (kcal/mol)
- tert-butyl: CC(C)(C)CNCS, CC(C)(C)C[N]CS + [H], 94.7
- isopropyl: CC(C)CNCS, CC(C)C[N]CS + [H], 95.1
- amino: NCNCS, NC[N]CS + [H], 95.3
- carbamoyl: NC(=O)CNCS, NC(=O)C[N]CS + [H], 95.3
- mercapto: SCNCS, SC[N]CS + [H], 95.4
- ethyl: CCCNCS, CCC[N]CS + [H], 95.4
- methyl: CCNCS, CC[N]CS + [H], 95.6
- H: CNCS, C[N]CS + [H], 95.7
- benzyl: SCNCCc1ccccc1, SC[N]CCc1ccccc1 + [H], 95.9
- dimethylamino: CN(C)CNCS, CN(C)C[N]CS + [H], 96.2
- cyclopropyl: SCNCC1CC1, SC[N]CC1CC1 + [H], 96.4
- aminomethyl: NCCNCS, NCC[N]CS + [H], 96.5
- trifluoromethyl: FC(F)(F)CNCS, FC(F)(F)C[N]CS + [H], 96.6
- ethynyl: C#CCNCS, C#CC[N]CS + [H], 96.6
- vinyl: C=CCNCS, C=CC[N]CS + [H], 96.6
- formyl: O=CCNCS, O=CC[N]CS + [H], 96.6
- methylthio: CSCNCS, CSC[N]CS + [H], 96.7
- methylsulfonyl: CS(=O)(=O)CNCS, CS(=O)(=O)C[N]CS + [H], 96.7
- hydroxymethyl: OCCNCS, OCC[N]CS + [H], 96.9
- carboxy: O=C(O)CNCS, O=C(O)C[N]CS + [H], 96.9
- cyano: N#CCNCS, N#CC[N]CS + [H], 96.9
- phenyl: SCNCc1ccccc1, SC[N]Cc1ccccc1 + [H], 97.3
- hydroxy: OCNCS, OC[N]CS + [H], 97.3
- methoxycarbonyl: COC(=O)CNCS, COC(=O)C[N]CS + [H], 97.7
- methoxy: COCNCS, COC[N]CS + [H], 98.1
- acetyl: CC(=O)CNCS, CC(=O)C[N]CS + [H], 98.3
- acetamido: CC(=O)NCNCS, CC(=O)NC[N]CS + [H], 98.4
- chloro: SCNCCl, SC[N]CCl + [H], 98.8
- bromo: SCNCBr, SC[N]CBr + [H], 98.8
- acetoxy: CC(=O)OCNCS, CC(=O)OC[N]CS + [H], 99.7
- fluoro: FCNCS, FC[N]CS + [H], 100.5
- nitro: O=[N+]([O-])CNCS, O=[N+]([O-])C[N]CS + [H], 101.4

## Proton affinity

substituent: molecule, product, proton affinity (kcal/mol)
- nitro: COP(=O)(O)OC[N+](=O)[O-], COP(O)(=[OH+])OC[N+](=O)[O-], 201.1
- trifluoromethyl: COP(=O)(O)OCC(F)(F)F, COP(O)(=[OH+])OCC(F)(F)F, 202.2
- trifluoromethoxy: COP(=O)(O)OCOC(F)(F)F, COP(O)(=[OH+])OCOC(F)(F)F, 202.8
- cyano: COP(=O)(O)OCC#N, COP(O)(=[OH+])OCC#N, 202.9
- chloro: COP(=O)(O)OCCl, COP(O)(=[OH+])OCCl, 204.7
- 4-nitrophenyl: COP(=O)(O)OCc1ccc([N+](=O)[O-])cc1, COP(O)(=[OH+])OCc1ccc([N+](=O)[O-])cc1, 206.0
- difluoromethyl: COP(=O)(O)OCC(F)F, COP(O)(=[OH+])OCC(F)F, 207.1
- 4-cyanophenyl: COP(=O)(O)OCc1ccc(C#N)cc1, COP(O)(=[OH+])OCc1ccc(C#N)cc1, 207.4
- dihydroxyboryl: COP(=O)(O)OCB(O)O, COP(O)(=[OH+])OCB(O)O, 207.5
- hydroxy: COP(=O)(O)OCO, COP(O)(=[OH+])OCO, 207.9
- 4-(trifluoromethyl)phenyl: COP(=O)(O)OCc1ccc(C(F)(F)F)cc1, COP(O)(=[OH+])OCc1ccc(C(F)(F)F)cc1, 208.7
- 4-pyridyl: COP(=O)(O)OCc1ccncc1, COP(O)(=[OH+])OCc1ccncc1, 209.4
- formyl: COP(=O)(O)OCC=O, COP(O)(=[OH+])OCC=O, 210.4
- 4-chlorophenyl: COP(=O)(O)OCc1ccc(Cl)cc1, COP(O)(=[OH+])OCc1ccc(Cl)cc1, 210.6
- 4-fluorophenyl: COP(=O)(O)OCc1ccc(F)cc1, COP(O)(=[OH+])OCc1ccc(F)cc1, 211.1
- carboxy: COP(=O)(O)OCC(=O)O, COP(O)(=[OH+])OCC(=O)O, 211.3
- isopropyl: COP(=O)(O)OCC(C)C, COP(O)(=[OH+])OCC(C)C, 211.4
- tert-butyl: COP(=O)(O)OCC(C)(C)C, COP(O)(=[OH+])OCC(C)(C)C, 211.6
- cyclobutyl: COP(=O)(O)OCC1CCC1, COP(O)(=[OH+])OCC1CCC1, 211.9
- fluoromethyl: COP(=O)(O)OCCF, COP(O)(=[OH+])OCCF, 211.9
- methoxy: COCOP(=O)(O)OC, COCOP(O)(=[OH+])OC, 212.0
- methylthio: COP(=O)(O)OCSC, COP(O)(=[OH+])OCSC, 212.6
- phenoxy: COP(=O)(O)OCOc1ccccc1, COP(O)(=[OH+])OCOc1ccccc1, 213.1
- cyclopropyl: COP(=O)(O)OCC1CC1, COP(O)(=[OH+])OCC1CC1, 213.1
- 2-thienyl: COP(=O)(O)OCc1cccs1, COP(O)(=[OH+])OCc1cccs1, 213.6
- acetyl: COP(=O)(O)OCC(C)=O, COP(O)(=[OH+])OCC(C)=O, 213.8
- propynyl: CC#CCOP(=O)(O)OC, CC#CCOP(O)(=[OH+])OC, 213.9
- acetoxy: COP(=O)(O)OCOC(C)=O, COP(O)(=[OH+])OCOC(C)=O, 214.3
- allyl: C=CCCOP(=O)(O)OC, C=CCCOP(O)(=[OH+])OC, 214.5
- propargyl: C#CCCOP(=O)(O)OC, C#CCCOP(O)(=[OH+])OC, 214.6
- phenyl: COP(=O)(O)OCc1ccccc1, COP(O)(=[OH+])OCc1ccccc1, 214.9
- hydroxymethyl: COP(=O)(O)OCCO, COP(O)(=[OH+])OCCO, 215.6
- dimethylphosphino: COP(=O)(O)OCP(C)C, COP(O)(=[OH+])OCP(C)C, 215.7
- amino: COP(=O)(O)OCN, COP(O)(=[OH+])OCN, 215.8
- 4-methoxyphenyl: COc1ccc(COP(=O)(O)OC)cc1, COc1ccc(COP(O)(=[OH+])OC)cc1, 216.8
- benzyl: COP(=O)(O)OCCc1ccccc1, COP(O)(=[OH+])OCCc1ccccc1, 217.8
- 2-hydroxyethyl: COP(=O)(O)OCCCO, COP(O)(=[OH+])OCCCO, 218.5
- 4-aminophenyl: COP(=O)(O)OCc1ccc(N)cc1, COP(O)(=[OH+])OCc1ccc(N)cc1, 219.1
- 2-oxopropyl: COP(=O)(O)OCCC(C)=O, COP(O)(=[OH+])OCCC(C)=O, 219.4
- methoxymethyl: COCCOP(=O)(O)OC, COCCOP(O)(=[OH+])OC, 220.2